**Conformers of CC(C)(C)c1cc(S)on1, computed (gas phase, atoms numbered as in the SMILES, hydrogens last, ±0.1 kcal/mol)**

conformer: shape | relative energy (kcal/mol)
- 1: C1-C2-C5-C6 -180°; C6-C7-S8-H21 1° | 0.00
- 2: C1-C2-C5-C6 -1°; C6-C7-S8-H21 -179° | 0.04